Distorted molecules, calculated positions (Å) and forces (eV/Å, ±0.009). Atoms in the order of the SMILES, hydrogens last

**CC(=O)ON[C@@H](CC#N)C(=O)O**

Energy above the relaxed shape: 0.243 eV

atom	x (Å)	y (Å)	z (Å)	Fx (eV/Å)	Fy (eV/Å)	Fz (eV/Å)
C1	-0.317	-2.905	-0.896	-0.004	-0.015	-0.008
C2	-0.247	-1.472	-1.320	0.034	0.048	-0.055
O3	0.135	-1.058	-2.376	0.005	-0.018	0.008
O4	-0.655	-0.668	-0.286	0.181	0.331	0.270
N5	-0.661	0.722	-0.647	-0.193	0.727	-0.128
C6	0.180	1.524	0.260	1.334	-5.603	1.041
C7	-0.019	1.145	1.764	-0.111	0.726	-0.426
C8	-1.419	1.371	2.110	0.017	-0.013	0.098
N9	-2.546	1.551	2.297	-0.032	0.006	-0.009
C10	1.674	1.250	-0.082	-0.315	0.795	-0.064
O11	2.540	1.469	0.720	-0.031	-0.166	0.026
O12	1.931	0.879	-1.332	-0.058	-0.134	0.088
H13	0.603	-3.150	-0.367	-0.008	0.006	0.000
H14	-0.389	-3.529	-1.780	0.002	0.017	0.017
H15	-1.155	-3.077	-0.228	-0.004	-0.001	0.000
H16	-1.628	0.989	-0.485	-0.040	-0.094	-0.087
H17	-0.021	2.494	0.086	-0.821	3.345	-0.611
H18	0.241	0.112	1.986	0.056	0.033	-0.278
H19	0.627	1.787	2.356	-0.002	0.003	0.117
H20	1.106	0.647	-1.795	-0.011	0.008	0.000

**C=CO[C@@H]([SiH3])/C=C\c1ccc(OC)cc1**

Energy above the relaxed shape: 1.027 eV

atom	x (Å)	y (Å)	z (Å)	Fx (eV/Å)	Fy (eV/Å)	Fz (eV/Å)
C1	-4.088	2.063	1.515	0.169	-0.239	0.247
C2	-2.895	1.779	1.001	2.661	-2.358	1.593
O3	-2.474	2.307	-0.183	0.114	-0.318	0.428
C4	-1.194	1.818	-0.626	0.072	-0.025	-0.090
Si5	-1.045	2.418	-2.415	0.009	0.013	-0.007
C6	-0.107	2.352	0.248	0.035	-0.004	0.012
C7	0.913	1.671	0.793	-0.026	0.001	-0.032
C8	1.220	0.243	0.637	-0.008	0.011	-0.005
C9	1.090	-0.443	-0.569	0.009	-0.014	0.000
C10	1.373	-1.805	-0.671	-0.007	0.041	0.011
C11	1.800	-2.503	0.453	0.006	-0.033	-0.006
O12	2.097	-3.828	0.470	0.000	0.025	0.012
C13	1.931	-4.537	-0.742	-0.038	-0.010	0.001
C14	1.963	-1.828	1.666	-0.003	0.020	0.008
C15	1.686	-0.478	1.748	0.009	-0.013	0.003
H16	-4.774	2.727	1.012	0.042	0.021	-0.057
H17	-4.375	1.619	2.454	-0.014	0.015	-0.012
H18	-1.977	0.919	1.637	-3.039	2.837	-2.099
H19	-1.201	0.723	-0.606	-0.020	0.032	0.010
H20	-1.056	3.892	-2.424	0.001	-0.005	-0.007
H21	-2.164	1.892	-3.218	0.002	0.006	0.005
H22	0.235	1.932	-2.969	-0.002	-0.009	-0.001
H23	-0.201	3.407	0.480	-0.006	0.008	0.008
H24	1.571	2.217	1.460	0.003	0.009	-0.001
H25	0.803	0.094	-1.462	-0.002	0.004	-0.001
H26	1.269	-2.293	-1.627	-0.003	-0.014	-0.015
H27	2.593	-4.153	-1.519	0.014	0.015	-0.013
H28	2.191	-5.567	-0.522	0.004	-0.012	0.000
H29	0.897	-4.488	-1.088	0.017	-0.003	0.003
H30	2.310	-2.383	2.525	0.001	-0.002	0.001
H31	1.819	0.035	2.691	-0.002	-0.002	0.003